**Electron affinities of radicals, computed (isolated molecules, 298.15 K, from a machine-learned potential, ±2 kJ/mol)**

| radical | anion | electron affinity (kJ/mol) |
| --- | --- | --- |
| CC(C)(C#N)[CH]C(=O)O | CC(C)(C#N)[CH-]C(=O)O | 229.8 |
| CC(C)(Br)C[O] | CC(C)(Br)C[O-] | 230.5 |
| CC(C)(C#N)CC([O])=O | CC(C)(C#N)CC(=O)[O-] | 379.4 |